**Electron affinities of radicals, calculated (gas phase, 298.15 K, machine-learned potential, ±1.8 kJ/mol)**

{"radical": "NCS[CH]C(=O)O", "anion": "NCS[CH-]C(=O)O", "electron_affinity_kj_per_mol": 202}
{"radical": "[S]C=CC=NCl", "anion": "[S-]C=CC=NCl", "electron_affinity_kj_per_mol": 293}
{"radical": "NCSCC([O])=O", "anion": "NCSCC(=O)[O-]", "electron_affinity_kj_per_mol": 364}